# Computed conformers (isolated molecules, atoms numbered as in the SMILES, hydrogens last, machine-learned potential, ±0.1 kcal/mol)

## COC[P@](c1cnoc1)[C@@H](C=O)S(N)(=O)=O

conformer,shape,relative energy (kcal/mol)
1,C1-O2-C3-P4 167°; O2-C3-P4-C5 59°; C3-P4-C5-C6 -29°; C3-P4-C10-C11 161°; P4-C10-C11-O12 13°,0.00
2,C1-O2-C3-P4 77°; O2-C3-P4-C5 176°; C3-P4-C5-C6 -21°; C3-P4-C10-C11 74°; P4-C10-C11-O12 -87°,0.99
3,C1-O2-C3-P4 -168°; O2-C3-P4-C5 59°; C3-P4-C5-C6 -45°; C3-P4-C10-C11 -173°; P4-C10-C11-O12 -99°; hydrogen bond N14-H···O2 2.02 Å,1.41
4,C1-O2-C3-P4 -177°; O2-C3-P4-C5 -71°; C3-P4-C5-C6 -177°; C3-P4-C10-C11 72°; P4-C10-C11-O12 -91°,1.95
5,C1-O2-C3-P4 -169°; O2-C3-P4-C5 -170°; C3-P4-C5-C6 -121°; C3-P4-C10-C11 -173°; P4-C10-C11-O12 -101°; hydrogen bond N14-H···O2 2.04 Å,2.52

## COCS(=O)(=O)[C@H](OB(O)c1cnn[nH]1)[C@@H]1C[C@@H](S(C)(=O)=O)C1

conformer,shape,relative energy (kcal/mol)
1,C1-O2-C3-S4 -86°; O2-C3-S4-O5 -170°; C3-S4-C7-O8 -60°; S4-C7-O8-B9 106°; C7-O8-B9-O10 -20°; hydrogen bond O10-H···O2 1.85 Å,0.00
2,C1-O2-C3-S4 87°; O2-C3-S4-O5 170°; C3-S4-C7-O8 -168°; S4-C7-O8-B9 93°; C7-O8-B9-O10 17°,1.22
3,C1-O2-C3-S4 86°; O2-C3-S4-O5 -177°; C3-S4-C7-O8 63°; S4-C7-O8-B9 103°; C7-O8-B9-O10 -170°,2.37
4,C1-O2-C3-S4 -70°; O2-C3-S4-O5 109°; C3-S4-C7-O8 63°; S4-C7-O8-B9 89°; C7-O8-B9-O10 -158°,5.23
5,C1-O2-C3-S4 -172°; O2-C3-S4-O5 -159°; C3-S4-C7-O8 -42°; S4-C7-O8-B9 -82°; C7-O8-B9-O10 89°; hydrogen bond O10-H···O2 1.88 Å,8.87

## COCS(=O)(=O)[C@]1(C(=O)O)[C@H](NB(O)O)[C@H](F)SC[C@]1(N)C#N

conformer,shape,relative energy (kcal/mol)
1,C1-O2-C3-S4 82°; O2-C3-S4-O5 -180°; C3-S4-C7-C8 -37°; S4-C7-C8-O9 -85°; C7-C8-O10-H29 -173°; S4 on C7 equatorial; C8 on C7 axial; N12 on C11 axial; F17 on C16 equatorial; N21 on C20 equatorial; C22 on C20 axial; hydrogen bond O14-H···O6 1.99 Å,0.00
2,C1-O2-C3-S4 -81°; O2-C3-S4-O5 48°; C3-S4-C7-C8 -69°; S4-C7-C8-O9 -161°; C7-C8-O10-H29 178°; hydrogen bond N21-H···O2 1.98 Å,1.69
3,C1-O2-C3-S4 89°; O2-C3-S4-O5 -26°; C3-S4-C7-C8 48°; S4-C7-C8-O9 4°; C7-C8-O10-H29 -179°; hydrogen bond N21-H···O5 2.08 Å,1.96

## COCS(=O)(=O)[C@]1(C(=O)O)[C@H](NB(O)O)[C@H](F)SC[C@@]1(N)C#N

conformer,shape,relative energy (kcal/mol)
1,C1-O2-C3-S4 -93°; O2-C3-S4-O5 -79°; C3-S4-C7-C8 -46°; S4-C7-C8-O9 128°; C7-C8-O10-H29 10°; S4 on C7 equatorial; C8 on C7 axial; N12 on C11 axial; F17 on C16 equatorial; N21 on C20 axial; C22 on C20 equatorial; hydrogen bond O10-H···O6 1.87 Å; hydrogen bond N12-H···N21 2.18 Å; hydrogen bond N21-H···O5 2.03 Å,0.00
2,C1-O2-C3-S4 -82°; O2-C3-S4-O5 77°; C3-S4-C7-C8 81°; S4-C7-C8-O9 -152°; C7-C8-O10-H29 -16°; S4 on C7 axial; C8 on C7 equatorial; N12 on C11 equatorial; F17 on C16 axial; N21 on C20 equatorial; C22 on C20 axial; hydrogen bond O10-H···O6 1.60 Å; hydrogen bond O15-H···O9 1.88 Å,2.13
3,C1-O2-C3-S4 179°; O2-C3-S4-O5 -36°; C3-S4-C7-C8 71°; S4-C7-C8-O9 -71°; C7-C8-O10-H29 -179°; S4 on C7 axial; C8 on C7 equatorial; N12 on C11 equatorial; F17 on C16 axial; N21 on C20 equatorial; C22 on C20 axial; hydrogen bond N12-H···O2 1.98 Å,4.73
4,C1-O2-C3-S4 -178°; O2-C3-S4-O5 -61°; C3-S4-C7-C8 -163°; S4-C7-C8-O9 -80°; C7-C8-O10-H29 -174°; S4 on C7 equatorial; C8 on C7 axial; N12 on C11 axial; F17 on C16 equatorial; N21 on C20 axial; C22 on C20 equatorial,15.18

## COCS(=O)(=O)[C@]1(C(=O)O)[C@H](NB(O)O)[C@@H](F)SC[C@@]1(N)C#N

conformer,shape,relative energy (kcal/mol)
1,C1-O2-C3-S4 92°; O2-C3-S4-O5 89°; C3-S4-C7-C8 -34°; S4-C7-C8-O9 -55°; C7-C8-O10-H29 180°; S4 on C7 equatorial; C8 on C7 axial; N12 on C11 axial; F17 on C16 axial; N21 on C20 axial; C22 on C20 equatorial; hydrogen bond N12-H···N21 2.26 Å; hydrogen bond O15-H···O5 1.99 Å; hydrogen bond N21-H···O6 1.96 Å,0.00
2,C1-O2-C3-S4 92°; O2-C3-S4-O5 -42°; C3-S4-C7-C8 -33°; S4-C7-C8-O9 -54°; C7-C8-O10-H29 180°; S4 on C7 equatorial; C8 on C7 axial; N12 on C11 axial; F17 on C16 axial; N21 on C20 axial; C22 on C20 equatorial; hydrogen bond N12-H···N21 2.11 Å; hydrogen bond N21-H···O5 1.95 Å,1.36
3,C1-O2-C3-S4 -170°; O2-C3-S4-O5 -45°; C3-S4-C7-C8 -44°; S4-C7-C8-O9 -81°; C7-C8-O10-H29 -178°; hydrogen bond N21-H···O6 2.04 Å,8.50
4,C1-O2-C3-S4 162°; O2-C3-S4-O5 25°; C3-S4-C7-C8 -62°; S4-C7-C8-O9 130°; C7-C8-O10-H29 3°; S4 on C7 axial; C8 on C7 equatorial; N12 on C11 equatorial; F17 on C16 equatorial; N21 on C20 equatorial; C22 on C20 axial; hydrogen bond O10-H···O6 1.88 Å; hydrogen bond N21-H···O9 2.12 Å,9.16
5,C1-O2-C3-S4 -89°; O2-C3-S4-O5 -98°; C3-S4-C7-C8 -34°; S4-C7-C8-O9 121°; C7-C8-O10-H29 -180°; S4 on C7 axial; C8 on C7 equatorial; N12 on C11 equatorial; F17 on C16 equatorial; N21 on C20 equatorial; C22 on C20 axial; hydrogen bond N12-H···O6 2.09 Å; hydrogen bond N21-H···O9 2.26 Å,13.60

## COCS(=O)(=O)[C@]1(Cl)NC[C@](C)([P@](C)CN)[C@@H](NO)N1C

conformer,shape,relative energy (kcal/mol)
1,C1-O2-C3-S4 -84°; O2-C3-S4-O5 33°; C3-S4-C7-Cl8 -172°; C10-C11-P13-C14 -88°; C11-P13-C15-N16 173°; S4 on C7 equatorial; Cl8 on C7 axial; C12 on C11 equatorial; P13 on C11 axial; N18 on C17 axial; C21 on N20 equatorial; hydrogen bond N9-H···O5 2.25 Å,0.00
2,C1-O2-C3-S4 91°; O2-C3-S4-O5 83°; C3-S4-C7-Cl8 -38°; C10-C11-P13-C14 35°; C11-P13-C15-N16 -94°; S4 on C7 axial; Cl8 on C7 equatorial; C12 on C11 axial; P13 on C11 equatorial; N18 on C17 equatorial; C21 on N20 equatorial; hydrogen bond N9-H···O5 2.30 Å; hydrogen bond O19-H···N16 1.96 Å,0.05
3,C1-O2-C3-S4 -88°; O2-C3-S4-O5 -75°; C3-S4-C7-Cl8 -173°; C10-C11-P13-C14 -90°; C11-P13-C15-N16 -91°; S4 on C7 equatorial; Cl8 on C7 axial; C12 on C11 equatorial; P13 on C11 axial; N18 on C17 axial; C21 on N20 equatorial; hydrogen bond N9-H···O5 2.22 Å,1.38
4,C1-O2-C3-S4 78°; O2-C3-S4-O5 -56°; C3-S4-C7-Cl8 62°; C10-C11-P13-C14 63°; C11-P13-C15-N16 -179°; hydrogen bond N9-H···O2 2.12 Å,4.42
5,C1-O2-C3-S4 90°; O2-C3-S4-O5 79°; C3-S4-C7-Cl8 -36°; C10-C11-P13-C14 -86°; C11-P13-C15-N16 -178°; S4 on C7 axial; Cl8 on C7 equatorial; C12 on C11 axial; P13 on C11 equatorial; N18 on C17 equatorial; C21 on N20 equatorial,4.43